Computed conformers (gas phase, atoms numbered as in the SMILES, hydrogens last, from a machine-learned potential, ±0.004 eV):

C=CCC(=C=O)c1ccncc1

| conformer | shape | energy above the lowest (eV) |
| --- | --- | --- |
| 1 | C1-C2-C3-C4 7°; C2-C3-C4-C5 -104°; C3-C4-C7-C8 -5° | 0.000 |
| 2 | C1-C2-C3-C4 -128°; C2-C3-C4-C5 -110°; C3-C4-C7-C8 -176° | 0.019 |
| 3 | C1-C2-C3-C4 126°; C2-C3-C4-C5 -104°; C3-C4-C7-C8 4° | 0.035 |

C=CCCC(=C=O)C(C)(C)C

| conformer | shape | energy above the lowest (eV) |
| --- | --- | --- |
| 1 | C1-C2-C3-C4 -125°; C2-C3-C4-C5 66°; C3-C4-C5-C6 16°; C4-C5-C8-C9 -51° | 0.000 |
| 2 | C1-C2-C3-C4 -118°; C2-C3-C4-C5 -179°; C3-C4-C5-C6 -4°; C4-C5-C8-C9 176° | 0.004 |
| 3 | C1-C2-C3-C4 -117°; C2-C3-C4-C5 -177°; C3-C4-C5-C6 7°; C4-C5-C8-C9 -52° | 0.005 |
| 4 | C1-C2-C3-C4 0°; C2-C3-C4-C5 180°; C3-C4-C5-C6 -4°; C4-C5-C8-C9 175° | 0.015 |
| 5 | C1-C2-C3-C4 -115°; C2-C3-C4-C5 67°; C3-C4-C5-C6 -82°; C4-C5-C8-C9 -173° | 0.020 |

C=CCCC(=C=O)C(C)C

| conformer | shape | energy above the lowest (eV) |
| --- | --- | --- |
| 1 | C1-C2-C3-C4 -124°; C2-C3-C4-C5 60°; C3-C4-C5-C6 -122°; C4-C5-C8-C9 57° | 0.000 |
| 2 | C1-C2-C3-C4 118°; C2-C3-C4-C5 179°; C3-C4-C5-C6 -120°; C4-C5-C8-C9 55° | 0.013 |
| 3 | C1-C2-C3-C4 118°; C2-C3-C4-C5 178°; C3-C4-C5-C6 -6°; C4-C5-C8-C9 62° | 0.022 |
| 4 | C1-C2-C3-C4 -119°; C2-C3-C4-C5 -178°; C3-C4-C5-C6 6°; C4-C5-C8-C9 -57° | 0.047 |
| 5 | C1-C2-C3-C4 -119°; C2-C3-C4-C5 179°; C3-C4-C5-C6 84°; C4-C5-C8-C9 -68° | 0.073 |

C=CCCC(=C=O)C1CCC1

| conformer | shape | energy above the lowest (eV) |
| --- | --- | --- |
| 1 | C1-C2-C3-C4 -126°; C2-C3-C4-C5 65°; C3-C4-C5-C6 -112°; C4-C5-C8-C9 170° | 0.000 |
| 2 | C1-C2-C3-C4 -122°; C2-C3-C4-C5 61°; C3-C4-C5-C6 -119°; C4-C5-C8-C9 63° | 0.003 |
| 3 | C1-C2-C3-C4 -121°; C2-C3-C4-C5 -63°; C3-C4-C5-C6 119°; C4-C5-C8-C9 -168° | 0.011 |
| 4 | C1-C2-C3-C4 0°; C2-C3-C4-C5 -180°; C3-C4-C5-C6 117°; C4-C5-C8-C9 81° | 0.029 |
| 5 | C1-C2-C3-C4 119°; C2-C3-C4-C5 -175°; C3-C4-C5-C6 -87°; C4-C5-C8-C9 -42° | 0.036 |

C=CCCC(=C=O)[C@H]1CO1

| conformer | shape | energy above the lowest (eV) |
| --- | --- | --- |
| 1 | C1-C2-C3-C4 125°; C2-C3-C4-C5 -66°; C3-C4-C5-C6 -6°; C4-C5-C8-C9 -148° | 0.000 |
| 2 | C1-C2-C3-C4 119°; C2-C3-C4-C5 177°; C3-C4-C5-C6 116°; C4-C5-C8-C9 -145° | 0.012 |
| 3 | C1-C2-C3-C4 -116°; C2-C3-C4-C5 -178°; C3-C4-C5-C6 118°; C4-C5-C8-C9 -147° | 0.015 |
| 4 | C1-C2-C3-C4 -125°; C2-C3-C4-C5 58°; C3-C4-C5-C6 -121°; C4-C5-C8-C9 99° | 0.062 |
| 5 | C1-C2-C3-C4 117°; C2-C3-C4-C5 179°; C3-C4-C5-C6 -114°; C4-C5-C8-C9 103° | 0.066 |

CC#CC(=C=O)CC(C)=O

| conformer | shape | energy above the lowest (eV) |
| --- | --- | --- |
| 1 | C3-C4-C7-C8 -83°; C4-C7-C8-C9 71° | 0.000 |
| 2 | C3-C4-C7-C8 -71°; C4-C7-C8-C9 161° | 0.023 |
| 3 | C3-C4-C7-C8 -72°; C4-C7-C8-C9 161° | 0.023 |
| 4 | C3-C4-C7-C8 72°; C4-C7-C8-C9 -161° | 0.023 |
| 5 | C3-C4-C7-C8 73°; C4-C7-C8-C9 -161° | 0.024 |

18
CC#CC(=C=O)CC(C)=O conformer 1, 0.000 eV
C -3.204 0.667 0.747
C -1.755 0.530 0.855
C -0.555 0.416 0.954
C 0.861 0.300 1.015
C 1.413 -0.072 2.162
O 1.909 -0.375 3.164
C 1.757 0.555 -0.184
C 1.840 -0.673 -1.079
C 0.610 -1.027 -1.869
O 2.857 -1.328 -1.127
H -3.705 -0.165 1.240
H -3.546 1.593 1.206
H -3.508 0.672 -0.298
H 1.347 1.402 -0.736
H 2.767 0.797 0.137
H 0.393 -0.225 -2.576
H 0.770 -1.957 -2.405
H -0.252 -1.109 -1.207

18
CC#CC(=C=O)CC(C)=O conformer 2, 0.023 eV
C 3.254 -1.219 1.085
C 1.832 -1.203 0.761
C 0.649 -1.188 0.512
C -0.731 -1.123 0.170
C -1.571 -1.969 0.744
O -2.320 -2.714 1.224
C -1.250 -0.069 -0.767
C -1.257 1.332 -0.162
C -1.329 2.464 -1.152
O -1.221 1.511 1.031
H 3.460 -1.977 1.838
H 3.853 -1.446 0.205
H 3.573 -0.256 1.479
H -0.655 -0.062 -1.683
H -2.277 -0.287 -1.071
H -1.500 3.401 -0.632
H -0.389 2.518 -1.702
H -2.119 2.287 -1.882

18
CC#CC(=C=O)CC(C)=O conformer 3, 0.023 eV
C -3.473 1.055 0.335
C -2.051 0.894 0.623
C -0.878 0.749 0.875
C 0.515 0.575 1.105
C 0.973 0.666 2.344
O 1.395 0.760 3.420
C 1.449 0.218 -0.017
C 1.292 -1.219 -0.506
C 1.844 -1.498 -1.879
O 0.770 -2.071 0.171
H -3.847 1.992 0.745
H -4.051 0.238 0.761
H -3.642 1.066 -0.740
H 2.492 0.334 0.290
H 1.299 0.901 -0.855
H 1.885 -2.569 -2.052
H 2.834 -1.057 -1.996
H 1.194 -1.035 -2.622

18
CC#CC(=C=O)CC(C)=O conformer 4, 0.023 eV
C -2.852 0.991 -2.041
C -2.062 0.297 -1.029
C -1.414 -0.263 -0.176
C -0.598 -0.918 0.788
C -1.169 -1.421 1.871
O -1.655 -1.883 2.817
C 0.896 -0.975 0.631
C 1.583 0.367 0.868
C 2.974 0.492 0.302
O 1.047 1.259 1.479
H -2.197 1.477 -2.762
H -3.495 0.297 -2.580
H -3.477 1.756 -1.584
H 1.337 -1.685 1.335
H 1.149 -1.337 -0.368
H 3.442 1.400 0.666
H 2.914 0.522 -0.786
H 3.576 -0.377 0.569